**Conformers, calculated (isolated molecules, atoms numbered as in the SMILES, hydrogens last, machine-learned potential, ±0.1 kcal/mol)**

**CP(C)[C@@H](B(O)O)C(=O)[C@@H]1[C@@H](Oc2ccncn2)[C@@]1(N)B(O)O**

conformer  shape                                                                                                                                                       relative energy (kcal/mol)
1          C1-P2-C4-B5 76°; P2-C4-B5-O6 101°; C4-B5-O6-H31 2°; C4-B5-O7-H32 -180°; P2-C4-C8-O9 128°; hydrogen bond N20-H···O9 2.19 Å                                   0.00
2          C1-P2-C4-B5 162°; P2-C4-B5-O6 -124°; C4-B5-O6-H31 -4°; C4-B5-O7-H32 2°; P2-C4-C8-O9 98°; hydrogen bond O7-H···O22 2.04 Å; hydrogen bond O23-H···N18 2.11 Å  0.29
3          C1-P2-C4-B5 -85°; P2-C4-B5-O6 77°; C4-B5-O6-H31 -177°; C4-B5-O7-H32 174°; P2-C4-C8-O9 95°; hydrogen bond N20-H···O9 2.24 Å                                  1.81
4          C1-P2-C4-B5 62°; P2-C4-B5-O6 105°; C4-B5-O6-H31 9°; C4-B5-O7-H32 0°; P2-C4-C8-O9 -24°; hydrogen bond O6-H···N20 1.90 Å                                      3.03
5          C1-P2-C4-B5 -43°; P2-C4-B5-O6 -93°; C4-B5-O6-H31 179°; C4-B5-O7-H32 176°; P2-C4-C8-O9 -28°; hydrogen bond N20-H···O9 2.17 Å                                 5.07

**CP(C)[C@@H](B(O)O)C(=O)[C@@H]1[C@H](Oc2ccncn2)[C@]1(N)B(O)O**

conformer  shape                                                                                                                                                     relative energy (kcal/mol)
1          C1-P2-C4-B5 -180°; P2-C4-B5-O6 109°; C4-B5-O6-H31 0°; C4-B5-O7-H32 6°; P2-C4-C8-O9 -88°; hydrogen bond O6-H···O9 1.90 Å; hydrogen bond O23-H···O9 1.82 Å  0.00
2          C1-P2-C4-B5 -71°; P2-C4-B5-O6 146°; C4-B5-O6-H31 180°; C4-B5-O7-H32 4°; P2-C4-C8-O9 -21°                                                                  8.22

**COc1ccc(CC(=O)O[C@@H](C)CCO)cc1**

conformer  shape                                                                                                                          relative energy (kcal/mol)
1          C1-O2-C3-C4 -180°; C5-C6-C7-C8 95°; C6-C7-C8-O9 94°; C7-C8-O10-C11 173°; C8-O10-C11-C12 144°; hydrogen bond O15-H···O9 1.99 Å  0.00
2          C1-O2-C3-C4 -2°; C5-C6-C7-C8 96°; C6-C7-C8-O9 8°; C7-C8-O10-C11 -177°; C8-O10-C11-C12 141°; hydrogen bond O15-H···O9 1.99 Å    1.73
3          C1-O2-C3-C4 -4°; C5-C6-C7-C8 108°; C6-C7-C8-O9 116°; C7-C8-O10-C11 178°; C8-O10-C11-C12 81°                                    2.19
4          C1-O2-C3-C4 -175°; C5-C6-C7-C8 110°; C6-C7-C8-O9 123°; C7-C8-O10-C11 179°; C8-O10-C11-C12 82°                                  2.52
5          C1-O2-C3-C4 179°; C5-C6-C7-C8 93°; C6-C7-C8-O9 100°; C7-C8-O10-C11 173°; C8-O10-C11-C12 86°                                    3.91

**CS[C@@](N)(C#N)CS**

conformer  shape                                                                      relative energy (kcal/mol)
1          C1-S2-C3-N4 -62°; S2-C3-N4-H12 -57°; S2-C3-C7-S8 178°; C3-C7-S8-H16 70°    0.00
2          C1-S2-C3-N4 -63°; S2-C3-N4-H12 -60°; S2-C3-C7-S8 71°; C3-C7-S8-H16 -72°    0.38
3          C1-S2-C3-N4 -167°; S2-C3-N4-H12 61°; S2-C3-C7-S8 176°; C3-C7-S8-H16 -86°   1.01
4          C1-S2-C3-N4 58°; S2-C3-N4-H12 58°; S2-C3-C7-S8 -180°; C3-C7-S8-H16 -87°    1.67
5          C1-S2-C3-N4 -176°; S2-C3-N4-H12 -177°; S2-C3-C7-S8 176°; C3-C7-S8-H16 71°  2.35

**CC(=O)n1c([Si](C)(C)CNO)cc(C(F)(F)F)c1C(=O)O**

conformer  shape                                                                                                                                relative energy (kcal/mol)
1          C1-C2-N4-C5 143°; N4-C5-Si6-C7 75°; C5-Si6-C9-N10 122°; Si6-C9-N10-O11 -174°; C9-N10-O11-H34 -126°; hydrogen bond N10-H···O3 2.21 Å  0.00
2          C1-C2-N4-C5 145°; N4-C5-Si6-C7 69°; C5-Si6-C9-N10 64°; Si6-C9-N10-O11 169°; C9-N10-O11-H34 127°                                      0.44
3          C1-C2-N4-C5 138°; N4-C5-Si6-C7 79°; C5-Si6-C9-N10 69°; Si6-C9-N10-O11 -172°; C9-N10-O11-H34 -125°                                    0.58
4          C1-C2-N4-C5 143°; N4-C5-Si6-C7 72°; C5-Si6-C9-N10 175°; Si6-C9-N10-O11 -178°; C9-N10-O11-H34 -125°                                   1.11
5          C1-C2-N4-C5 144°; N4-C5-Si6-C7 -175°; C5-Si6-C9-N10 150°; Si6-C9-N10-O11 48°; C9-N10-O11-H34 122°                                    1.32

**NC(=O)c1c(C(=O)Oc2ccco2)ncc(C(=O)O)c1C/C=N\O**

conformer  shape                                                                                                                      relative energy (kcal/mol)
1          H25-N1-C2-O3 7°; N1-C2-C4-C5 122°; C4-C5-C6-O7 -44°; C5-C6-O8-C9 176°; C6-O8-C9-C10 3°; hydrogen bond N1-H···O24 2.04 Å    0.00
2          H25-N1-C2-O3 -15°; N1-C2-C4-C5 -96°; C4-C5-C6-O7 31°; C5-C6-O8-C9 -179°; C6-O8-C9-C10 2°                                   2.33
3          H25-N1-C2-O3 -158°; N1-C2-C4-C5 -73°; C4-C5-C6-O7 49°; C5-C6-O8-C9 -177°; C6-O8-C9-C10 5°; hydrogen bond N1-H···O7 2.18 Å  2.39
4          H25-N1-C2-O3 159°; N1-C2-C4-C5 105°; C4-C5-C6-O7 -28°; C5-C6-O8-C9 -180°; C6-O8-C9-C10 -1°                                 2.96